# Reaction enthalpies from bond strengths, calculated (gas phase, 298.15 K, bond dissociation enthalpies in kJ/mol, ±2 kJ/mol)

CSCOc1cccc(CO)c1 + chloromethane, CCl -> ethanol, CCO + CSCOc1cccc(Cl)c1: ΔH -3.2 kJ/mol
  broken: C-C in CSCOc1cccc(CO)c1 415.9, C-Cl in chloromethane, CCl 349.7
  formed: C-C in ethanol, CCO 363.9, C-Cl in CSCOc1cccc(Cl)c1 404.9

CC(C)(CO)C1CC1 + hydrogen chloride, Cl -> OCCl + isopropylcyclopropane, CC(C)C1CC1: ΔH 27.7 kJ/mol
  broken: C-C in CC(C)(CO)C1CC1 346.2, Cl-H in hydrogen chloride, Cl 431.1
  formed: C-Cl in OCCl 348.1, C-H in isopropylcyclopropane, CC(C)C1CC1 401.5

C[Si](C)(C)CC(=O)CC(O)CO + ammonia, N -> hydroxylamine, NO + CC(O)CC(=O)C[Si](C)(C)C: ΔH 157.8 kJ/mol
  broken: O-C in C[Si](C)(C)CC(=O)CC(O)CO 409.0, N-H in ammonia, N 448.6
  formed: O-N in hydroxylamine, NO 265.9, C-H in CC(O)CC(=O)C[Si](C)(C)C 433.9